A relaxed molecule: calculated positions (Å); atoms in no particular order

atom	x (Å)	y (Å)	z (Å)
Cl1	4.458	0.245	4.236
H2	-2.828	0.837	-4.226
H3	2.327	-1.619	4.075
H4	-1.126	-0.583	1.092
C5	2.165	-0.854	3.331
C6	-0.355	0.044	0.633
C7	1.766	1.145	1.436
O8	-0.883	1.333	0.341
H9	-3.548	0.370	-2.684
H10	0.332	-1.689	2.603
C11	0.841	0.109	1.549
H12	1.603	1.925	0.704
H13	3.599	1.996	2.182
C14	-2.761	0.128	-3.403
C15	-0.001	-0.565	-0.719
H16	-0.605	0.025	-3.437
H17	-1.155	1.742	1.165
H18	0.748	0.060	-1.205
C19	-1.259	-0.682	-1.555
C20	1.049	-0.884	2.502
H21	-1.234	1.263	-2.361
C22	-1.409	0.247	-2.729
H23	0.407	-1.563	-0.565
C24	2.882	1.193	2.261
C25	3.071	0.188	3.201
H26	-3.004	-1.761	-3.213
O27	-2.114	-1.492	-1.254
O28	-2.966	-1.156	-3.960

Bonds of each atom but hydrogen, with their lengths:
Cl1: C25 1.732
C5: H3 1.079, C20 1.391, C25 1.387
C6: H4 1.095, O8 1.423, C11 1.508, C15 1.525
C7: C11 1.393, H12 1.082, C24 1.389
O8: C6 1.423, H17 0.959
C11: C6 1.508, C7 1.393, C20 1.392
C14: H2 1.088, H9 1.093, C22 1.515, O28 1.415
C15: C6 1.525, H18 1.090, C19 1.515, H23 1.089
C19: C15 1.515, C22 1.505, O27 1.216
C20: C5 1.391, H10 1.083, C11 1.392
C22: C14 1.515, H16 1.094, C19 1.505, H21 1.095
C24: C7 1.389, H13 1.079, C25 1.389
C25: Cl1 1.732, C5 1.387, C24 1.389
O27: C19 1.216
O28: C14 1.415, H26 0.962

Double bond: C19=O27
Aromatic bonds: C5:C20, C5:C25, C7:C11, C7:C24, C11:C20, C24:C25

SMILES: O=C(CCO)C[C@H](O)c1ccc(Cl)cc1

Atoms in the order of the SMILES: O27, C19, C22, C14, O28, C15, C6, O8, C11, C7, C24, C25, Cl1, C5, C20